**Electron affinities of radicals, computed (isolated molecules, 298.15 K, from a machine-learned potential, ±0.02 eV)**

radical: anion | electron affinity (eV)
O=C(O)C[CH]S(=O)(=O)O: O=C(O)C[CH-]S(=O)(=O)O | 2.731
[O]S(=O)(=O)CCC(=O)O: O=C(O)CCS(=O)(=O)[O-] | 5.207
[CH2]C(=O)CC(=O)C1CO1: [CH2-]C(=O)CC(=O)C1CO1 | 2.327
CC(=O)[CH]C(=O)C1CO1: CC(=O)[CH-]C(=O)C1CO1 | 3.005
CC(=O)CC(=O)[C]1CO1: CC(=O)CC(=O)[C-]1CO1 | 1.892
O=C([CH]O)CC1CCC1: O=C([CH-]O)CC1CCC1 | 1.486
[O]CC(=O)CC1CCC1: O=C(C[O-])CC1CCC1 | 2.350
O=C([CH]C1CCC1)CO: O=C([CH-]C1CCC1)CO | 2.134
[NH]C(=S)NF: [NH-]C(=S)NF | 3.299
NC(=S)[N]F: NC(=S)[N-]F | 3.007
O=C(CCCl)[N]O: O=C(CCCl)[N-]O | 2.740
[O]NC(=O)CCCl: O=C(CCCl)N[O-] | 1.966
CCc1nc([O])co1: CCc1nc([O-])co1 | 1.901